Vibrations, calculated (isolated molecules, harmonic)

CN(C)[C@@H]1CNC(=O)C1, C6H12N2O

Harmonic vibrations (cm^-1): 82, 112, 171, 200, 259, 267, 325, 358, 418, 468, 504, 528, 554, 625, 700, 854, 899, 928, 938, 1067, 1075, 1081, 1092, 1108, 1136, 1176, 1203, 1247, 1256, 1276, 1287, 1316, 1341, 1375, 1394, 1444, 1459, 1469, 1479, 1498, 1502, 1511, 1519, 1541, 1797, 2916, 2940, 2946, 3023, 3058, 3088, 3090, 3100, 3132, 3137, 3142, 3649
Zero-point energy: 5.025 eV
Entropy at 298.15 K (vibrations below 60 cm^-1 counted as 60): 386.2 J/(mol K)
Rotational constants (GHz): 3.684, 1.032, 0.836

CN(C)N1C[C@@H](C2CC2)CC1=O, C9H16N2O

Harmonic vibrations (cm^-1): 47, 66, 95, 109, 144, 177, 213, 235, 240, 262, 316, 360, 413, 428, 460, 522, 558, 624, 666, 756, 788, 834, 860, 910, 917, 925, 951, 997, 1045, 1050, 1061, 1068, 1077, 1115, 1133, 1137, 1164, 1185, 1200, 1203, 1224, 1240, 1255, 1264, 1276, 1288, 1314, 1337, 1348, 1430, 1434, 1447, 1460, 1474, 1475, 1484, 1496, 1516, 1520, 1529, 1535, 1762, 3000, 3022, 3025, 3031, 3048, 3103, 3104, 3105, 3129, 3130, 3135, 3142, 3145, 3149, 3229, 3242
Zero-point energy: 6.705 eV
Entropy at 298.15 K (vibrations below 60 cm^-1 counted as 60): 458.5 J/(mol K)
Rotational constants (GHz): 2.124, 0.503, 0.454

CN(C)N1C[C@@H](C=O)CC1=O, C7H12N2O2

Harmonic vibrations (cm^-1): 37, 78, 82, 118, 142, 207, 234, 244, 294, 338, 342, 412, 462, 482, 589, 622, 664, 672, 786, 845, 906, 927, 958, 1006, 1046, 1059, 1084, 1099, 1117, 1188, 1190, 1223, 1239, 1256, 1265, 1307, 1316, 1331, 1365, 1416, 1435, 1441, 1461, 1480, 1485, 1496, 1516, 1527, 1532, 1764, 1785, 2922, 3024, 3026, 3033, 3065, 3074, 3106, 3107, 3118, 3122, 3131, 3138
Zero-point energy: 5.253 eV
Entropy at 298.15 K (vibrations below 60 cm^-1 counted as 60): 437.0 J/(mol K)
Rotational constants (GHz): 1.819, 0.844, 0.735

CN(C)N1C[C@@H](O)CC1=O, C6H12N2O2

Harmonic vibrations (cm^-1): 61, 94, 126, 151, 207, 235, 242, 308, 324, 385, 412, 421, 470, 518, 595, 641, 702, 812, 868, 899, 922, 976, 1044, 1047, 1062, 1104, 1116, 1175, 1186, 1209, 1242, 1261, 1268, 1289, 1313, 1328, 1342, 1418, 1434, 1438, 1460, 1461, 1484, 1496, 1515, 1525, 1530, 1768, 3016, 3024, 3026, 3062, 3105, 3106, 3122, 3128, 3130, 3135, 3142, 3809
Zero-point energy: 5.126 eV
Entropy at 298.15 K (vibrations below 60 cm^-1 counted as 60): 414.9 J/(mol K)
Rotational constants (GHz): 2.258, 1.016, 0.905

CN1C[C@@H](Br)CC1=O, C5H8BrNO

Harmonic vibrations (cm^-1): 62, 115, 137, 178, 290, 298, 320, 482, 544, 597, 650, 705, 820, 909, 954, 1009, 1026, 1075, 1137, 1154, 1173, 1217, 1260, 1271, 1308, 1333, 1348, 1444, 1463, 1468, 1505, 1515, 1542, 1780, 2990, 3028, 3052, 3094, 3100, 3153, 3154, 3155
Zero-point energy: 3.522 eV
Entropy at 298.15 K (vibrations below 60 cm^-1 counted as 60): 382.7 J/(mol K)
Rotational constants (GHz): 2.634, 0.861, 0.781

CN1C[C@@H](Cl)CC1=O, C5H8ClNO

Harmonic vibrations (cm^-1): 73, 123, 137, 184, 297, 337, 345, 487, 566, 650, 666, 709, 825, 910, 958, 1011, 1033, 1079, 1138, 1157, 1182, 1226, 1267, 1295, 1310, 1335, 1351, 1444, 1462, 1468, 1505, 1515, 1542, 1780, 2998, 3028, 3060, 3093, 3099, 3144, 3154, 3156
Zero-point energy: 3.540 eV
Entropy at 298.15 K (vibrations below 60 cm^-1 counted as 60): 371.4 J/(mol K)
Rotational constants (GHz): 2.826, 1.290, 1.086